Conformers (computed, isolated molecules, atoms numbered as in the SMILES, hydrogens last, from a machine-learned potential, ±0.1 kcal/mol):

OB(O)C1C[C@@H]2CSC[C@H]2C1

conformer: shape | energy above the lowest (kcal/mol)
1: H12-O1-B2-O3 -1°; O1-B2-O3-H13 -179°; O1-B2-C4-C5 25° | 0.00
2: H12-O1-B2-O3 1°; O1-B2-O3-H13 179°; O1-B2-C4-C5 -22° | 0.02
3: H12-O1-B2-O3 -179°; O1-B2-O3-H13 180°; O1-B2-C4-C5 -148° | 2.35
4: H12-O1-B2-O3 -1°; O1-B2-O3-H13 1°; O1-B2-C4-C5 163° | 2.60
5: H12-O1-B2-O3 1°; O1-B2-O3-H13 -1°; O1-B2-C4-C5 80° | 2.81

OB(O)[C@H]1C[C@H]2CSC[C@H]2C1

1: H12-O1-B2-O3 -180°; O1-B2-O3-H13 0°; O1-B2-C4-C5 122° | 0.00
2: H12-O1-B2-O3 178°; O1-B2-O3-H13 -179°; O1-B2-C4-C5 34° | 0.36
3: H12-O1-B2-O3 0°; O1-B2-O3-H13 -180°; O1-B2-C4-C5 -178° | 0.37
4: H12-O1-B2-O3 0°; O1-B2-O3-H13 -1°; O1-B2-C4-C5 110° | 0.89
5: H12-O1-B2-O3 0°; O1-B2-O3-H13 0°; O1-B2-C4-C5 57° | 1.08

OB(O)[C@@H]1C[C@@H]2[C@@H](OCc3ccccc3)N[C@@H]2C1

1: H19-O1-B2-O3 1°; O1-B2-O3-H20 -2°; O1-B2-C4-C5 -46°; C6-C7-O8-C9 -89°; C7-O8-C9-C10 71° | 0.00
2: H19-O1-B2-O3 0°; O1-B2-O3-H20 0°; O1-B2-C4-C5 -121°; C6-C7-O8-C9 164°; C7-O8-C9-C10 64° | 1.82
3: H19-O1-B2-O3 179°; O1-B2-O3-H20 180°; O1-B2-C4-C5 172°; C6-C7-O8-C9 171°; C7-O8-C9-C10 -180° | 2.59
4: H19-O1-B2-O3 -2°; O1-B2-O3-H20 1°; O1-B2-C4-C5 28°; C6-C7-O8-C9 -83°; C7-O8-C9-C10 -71° | 2.86
5: H19-O1-B2-O3 0°; O1-B2-O3-H20 0°; O1-B2-C4-C5 119°; C6-C7-O8-C9 178°; C7-O8-C9-C10 71° | 3.39

OB(O)[C@@H]1C[C@@H]2[C@H](C1)N[C@@H]2OCc1ccccc1

1: H19-O1-B2-O3 0°; O1-B2-O3-H20 -179°; O1-B2-C4-C5 33°; N9-C10-O11-C12 82°; C10-O11-C12-C13 -76° | 0.00
2: H19-O1-B2-O3 0°; O1-B2-O3-H20 1°; O1-B2-C4-C5 28°; N9-C10-O11-C12 67°; C10-O11-C12-C13 -172° | 1.19
3: H19-O1-B2-O3 -1°; O1-B2-O3-H20 1°; O1-B2-C4-C5 -176°; N9-C10-O11-C12 67°; C10-O11-C12-C13 177° | 1.50
4: H19-O1-B2-O3 -179°; O1-B2-O3-H20 179°; O1-B2-C4-C5 -38°; N9-C10-O11-C12 155°; C10-O11-C12-C13 80° | 1.56
5: H19-O1-B2-O3 -1°; O1-B2-O3-H20 1°; O1-B2-C4-C5 36°; N9-C10-O11-C12 77°; C10-O11-C12-C13 71° | 3.38

OB(O)[C@@H]1C[C@@H]2OCCC[C@@H]2S1

1: H13-O1-B2-O3 -4°; O1-B2-O3-H14 177°; O1-B2-C4-C5 -56°; C5 on C6 equatorial; S12 on C11 axial | 0.00
2: H13-O1-B2-O3 178°; O1-B2-O3-H14 -179°; O1-B2-C4-C5 130°; C5 on C6 equatorial; S12 on C11 axial | 2.96
3: H13-O1-B2-O3 -3°; O1-B2-O3-H14 -179°; O1-B2-C4-C5 -57° | 4.46
4: H13-O1-B2-O3 3°; O1-B2-O3-H14 -5°; O1-B2-C4-C5 133°; C5 on C6 equatorial; S12 on C11 axial | 6.93
5: H13-O1-B2-O3 4°; O1-B2-O3-H14 -3°; O1-B2-C4-C5 -160°; C5 on C6 axial; S12 on C11 equatorial | 8.50

OB(O)[C@@H]1C[C@@H]2OCCC[C@H]2S1

1: H13-O1-B2-O3 0°; O1-B2-O3-H14 -178°; O1-B2-C4-C5 -76°; C5 on C6 equatorial; S12 on C11 equatorial | 0.00
2: H13-O1-B2-O3 180°; O1-B2-O3-H14 -178°; O1-B2-C4-C5 -76°; C5 on C6 equatorial; S12 on C11 equatorial | 2.57
3: H13-O1-B2-O3 4°; O1-B2-O3-H14 -3°; O1-B2-C4-C5 -158°; C5 on C6 equatorial; S12 on C11 equatorial | 4.92